Computed reaction energies (isolated molecules, 298.15 K, from a machine-learned potential, ±0.9 kcal/mol)

reaction,type,heat of reaction (kcal/mol),ΔG (kcal/mol),log10 K
O=C(O)CNS(=O)(=O)c1cccc(CO)c1 + nitric acid (O[N+](=O)[O-]) = O=C(O)CNS(=O)(=O)c1cc(CO)ccc1[N+](=O)[O-] + water (O),nitration of the aromatic ring with nitric acid,-21.0,-21.1,15.5
O=C(O)CNS(=O)(=O)c1cccc(CO)c1 + methanol (CO) = COC(=O)CNS(=O)(=O)c1cccc(CO)c1 + water (O),esterification with methanol,-4.9,-5.0,3.7
O=C(O)CNS(=O)(=O)c1cccc(Cl)c1 + nitric acid (O[N+](=O)[O-]) = O=C(O)CNS(=O)(=O)c1ccc([N+](=O)[O-])c(Cl)c1 + water (O),nitration of the aromatic ring with nitric acid,-21.5,-20.4,14.9
O=C(O)CNS(=O)(=O)c1cccc(Cl)c1 = CNS(=O)(=O)c1cccc(Cl)c1 + carbon dioxide (O=C=O),loss of carbon dioxide,-7.8,-19.1,14.0
O=C(O)CNS(=O)(=O)c1cccc(S)c1 + methane (C) = acetic acid (CC(=O)O) + CNS(=O)(=O)c1cccc(S)c1,exchange of groups with methane,1.8,-2.0,1.5
O=C(O)CNS(=O)(=O)c1cccc(S)c1 + methane (C) = CCNS(=O)(=O)c1cccc(S)c1 + formic acid (O=CO),exchange of groups with methane,7.2,4.2,-3.1
O=C(O)CNS(=O)(=O)c1cccc([N+](=O)[O-])c1 + methylamine (CN) = CNC(=O)CNS(=O)(=O)c1cccc([N+](=O)[O-])c1 + water (O),condensation of the acid with methylamine,-9.9,-9.1,6.7
O=C(O)CNS(=O)(=O)c1cccc([N+](=O)[O-])c1 + chlorine (ClCl) = O=C(O)CNS(=O)(=O)c1ccc(Cl)c([N+](=O)[O-])c1 + hydrogen chloride (Cl),chlorination of the aromatic ring,-23.9,-23.0,16.8
O=C(O)CNS(=O)(=O)c1ccccc1 + methane (C) = CCNS(=O)(=O)c1ccccc1 + formic acid (O=CO),exchange of groups with methane,8.2,5.6,-4.1
O=C(O)CNS(=O)(=O)c1ccccc1 = CNS(=O)(=O)c1ccccc1 + carbon dioxide (O=C=O),loss of carbon dioxide,-6.4,-17.7,12.9
O=C(O)c1cccc(S(=O)(=O)NCC(F)(F)F)c1 + nitric acid (O[N+](=O)[O-]) = O=C(O)c1ccc([N+](=O)[O-])c(S(=O)(=O)NCC(F)(F)F)c1 + water (O),nitration of the aromatic ring with nitric acid,-23.7,-21.5,15.8
O=C(O)c1cccc(S(=O)(=O)NCC(F)(F)F)c1 = O=S(=O)(NCC(F)(F)F)c1ccccc1 + carbon dioxide (O=C=O),loss of carbon dioxide,-4.9,-16.0,11.7